**Enthalpies of isomers (computed, isolated molecules, 298.15 K)**

**C6H10O2 (±0.4 kcal/mol)**

isomer: ΔH relative to the lowest isomer listed (kcal/mol)
OO/C=C/CC1CC1: 84.5
C=COCC(=C)CO: 28.2
C=C(O)CO/C=C/C: 21.6
C/C=C(\O)C[C@@H]1CO1: 23.6
C[C@@H]1C[C@H](C=O)CO1: 0.0

**C13H26ClN (±0.2 kcal/mol)**

C[C@@H]1C[C@@H](N(C)C)[C@@H](C)[C@]1(Cl)C(C)(C)C: 5.7
C[C@@H]1C[C@@H](N(C)C)[C@H](C)[C@@]1(Cl)C(C)(C)C: 0.0
C[C@@H]1C[C@@H](N(C)C)[C@H](C)[C@]1(Cl)C(C)(C)C: 6.9
C[C@@H]1C[C@@H](N(C)C)[C@@H](C)[C@@]1(Cl)C(C)(C)C: 2.3

**C17H18N2OS (±0.3 kcal/mol)**

C=C[C@@]12Cc3cnccc3[C@]1(/C=N/O)C[C@@H](C#CSC)C2: 0.0
C=C[C@@]12Cc3cnccc3[C@@]1(/C=N/O)C[C@H](C#CSC)C2: 14.2
C=C[C@@]12Cc3cnccc3[C@@]1(/C=N/O)C[C@@H](C#CSC)C2: 13.8
C=C[C@@]12Cc3cnccc3[C@@]1(/C=N\O)C[C@@H](C#CSC)C2: 15.7

**C13H11N (±0.2 kcal/mol)**

C(=N\c1ccccc1)/c1ccccc1: 0.0
C(=N/c1ccccc1)/c1ccccc1: 4.8

**C8H12O3 (±0.5 kcal/mol)**

O=C[C@@H]1CC[C@H](CC(=O)O)C1: 0.0
CC(=O)C[C@@H]1C[C@@H]1OC(C)=O: 23.1

**C6H11NS (±0.4 kcal/mol)**

C1CC[C@@H]2N[C@@H]2SC1: 23.7
SC/C=N/CC1CC1: 32.6
C=CC/C(CS)=N\C: 25.8
CSC(C)(C)CC#N: 0.0
C=CCN/C=C\SC: 29.8
CS[N@@]1C[C@@H]1C1CC1: 55.0
S[C@@H]1N[C@H]1C1CCC1: 41.0
C=CN1CC[C@@H](S)C1: 17.6